Calculated positions (nm), relaxed molecules. Atoms in the order of the SMILES, hydrogens last

**O=C(NCF)NC(F)(F)F**

{"atoms": ["O", "C", "N", "C", "F", "N", "C", "F", "F", "F", "H", "H", "H", "H"],
 "positions": [[0.0182, -0.082, -0.1898], [0.0103, -0.0155, -0.0893], [0.0741, -0.0449, 0.0278], [0.1363, -0.171, 0.0452], [0.0479, -0.2627, 0.0999], [-0.0626, 0.1043, -0.0902], [-0.1244, 0.162, 0.0215], [-0.0344, 0.2032, 0.1118], [-0.1953, 0.2668, -0.0181], [-0.2067, 0.0793, 0.0869], [0.0632, 0.015, 0.1076], [0.1676, -0.2086, -0.0516], [0.2195, -0.1619, 0.1142], [-0.114, 0.1161, -0.176]]}

**CC(=O)C=C=CN(C)C**

{"atoms": ["C", "C", "O", "C", "C", "C", "N", "C", "C", "H", "H", "H", "H", "H", "H", "H", "H", "H", "H", "H"],
 "positions": [[0.1591, 0.0069, 0.2418], [0.0398, 0.0946, 0.2693], [0.0369, 0.172, 0.3629], [-0.0772, 0.0848, 0.1779], [-0.0803, 0.0044, 0.0739], [-0.071, -0.083, -0.0241], [-0.0147, -0.0607, -0.1496], [-0.0855, -0.1258, -0.2584], [0.0195, 0.0773, -0.1774], [0.2354, 0.0261, 0.3166], [0.1985, 0.0266, 0.1422], [0.1298, -0.098, 0.2442], [-0.1604, 0.1494, 0.2031], [-0.1083, -0.1836, -0.0081], [-0.0241, -0.1222, -0.3482], [-0.1819, -0.078, -0.2799], [-0.1032, -0.2301, -0.2329], [0.0731, 0.0821, -0.2719], [-0.0694, 0.1413, -0.1834], [0.0838, 0.1155, -0.0983]]}

**C[C@@H](CCC(=O)O)C(=O)OO**

C2 [C@@H]: H15, C3, C8 clockwise seen from C1

{"atoms": ["C", "C", "C", "C", "C", "O", "O", "C", "O", "O", "O", "H", "H", "H", "H", "H", "H", "H", "H", "H", "H"],
 "positions": [[-0.065, 0.1643, -0.1684], [-0.0068, 0.0649, -0.0682], [-0.1067, 0.0343, 0.0434], [-0.0529, -0.0602, 0.1496], [0.0572, 0.0008, 0.2319], [0.093, 0.1157, 0.2276], [0.1123, -0.0893, 0.3155], [0.0267, -0.0629, -0.14], [-0.0507, -0.136, -0.197], [0.1584, -0.0897, -0.1336], [0.1884, -0.2123, -0.2027], [0.0059, 0.1865, -0.248], [-0.1558, 0.1241, -0.2131], [-0.0893, 0.2574, -0.1174], [0.0849, 0.105, -0.0252], [-0.1348, 0.1288, 0.0901], [-0.1962, -0.009, -0.0011], [-0.1319, -0.0894, 0.219], [-0.0156, -0.1535, 0.1067], [0.1806, -0.0425, 0.365], [0.0986, -0.2365, -0.2338]]}

**O=C(/C=C(/O)[N+](=O)[O-])Cc1ccco1**

C3=C4 E: C2 and O5 on opposite sides

{"atoms": ["O", "C", "C", "C", "O", "N", "O", "O", "C", "C", "C", "C", "C", "O", "H", "H", "H", "H", "H", "H", "H"],
 "positions": [[0.292, -0.0375, 0.1458], [0.1836, -0.0142, 0.0981], [0.0638, -0.0897, 0.1477], [-0.0109, -0.1769, 0.0806], [-0.1157, -0.2431, 0.1292], [0.0184, -0.2108, -0.0595], [0.1172, -0.1631, -0.1117], [-0.0611, -0.287, -0.1138], [0.1651, 0.0999, -0.0015], [0.0245, 0.1291, -0.0376], [-0.0512, 0.1059, -0.1478], [-0.1831, 0.1526, -0.1168], [-0.1773, 0.2002, 0.0098], [-0.0514, 0.187, 0.06], [0.038, -0.0739, 0.2516], [-0.1498, -0.2978, 0.0566], [0.2123, 0.1872, 0.0438], [0.2221, 0.0747, -0.0906], [-0.0172, 0.061, -0.2394], [-0.2698, 0.1511, -0.1804], [-0.2494, 0.2452, 0.0753]]}